# Calculated conformers (gas phase, atoms numbered as in the SMILES, hydrogens last, ±0.1 kcal/mol)

## CC(=O)C[C@H](C)N=O

conformer	shape	ΔE (kcal/mol)
1	C1-C2-C4-C5 168°; C2-C4-C5-C6 -72°; C4-C5-N7-O8 2°	0.00
2	C1-C2-C4-C5 -170°; C2-C4-C5-C6 -177°; C4-C5-N7-O8 -150°	0.46
3	C1-C2-C4-C5 175°; C2-C4-C5-C6 -72°; C4-C5-N7-O8 -120°	0.54
4	C1-C2-C4-C5 -88°; C2-C4-C5-C6 -70°; C4-C5-N7-O8 -122°	1.54
5	C1-C2-C4-C5 45°; C2-C4-C5-C6 -180°; C4-C5-N7-O8 -120°	2.05

## CO/C=C/CC#N

conformer	shape	ΔE (kcal/mol)
1	C1-O2-C3-C4 0°; C3-C4-C5-C6 0°	0.00
2	C1-O2-C3-C4 -177°; C3-C4-C5-C6 0°	1.48
3	C1-O2-C3-C4 -165°; C3-C4-C5-C6 -119°	2.38

## CO/C=C\CC#N

conformer	shape	ΔE (kcal/mol)
1	C1-O2-C3-C4 169°; C3-C4-C5-C6 -128°	0.00
2	C1-O2-C3-C4 -12°; C3-C4-C5-C6 95°	4.00

## Oc1ccoc1Cl

conformer	shape	ΔE (kcal/mol)
1	H8-O1-C2-C3 -179°	0.00
2	H8-O1-C2-C3 1°	2.01